Geometry of ClC/C=C/Cc1ccccc1, C10H11Cl (calculated, gas phase, Å, at the energy minimum)

22
ClC/C=C/Cc1ccccc1 C10H11Cl
H 2.8510 2.5787 -0.2179
C -1.6649 -0.7705 -2.0995
C 1.3968 1.2131 0.5690
C -1.1731 -2.0693 -2.0319
H -0.0732 -2.0474 1.1739
C -1.5839 0.0636 -0.9900
C -0.8925 0.5275 1.3862
Cl 4.0695 0.9711 0.9582
H 2.5897 2.7083 1.5332
C -0.6017 -2.5278 -0.8498
H -2.1144 -0.4086 -3.0135
C 2.6352 2.0248 0.6911
H -0.2185 -3.5366 -0.7886
H -0.9927 -0.0520 2.3077
H -1.7207 1.2406 1.3897
C -0.5228 -1.6897 0.2564
H 1.3338 0.5405 -0.2777
H -1.9686 1.0740 -1.0454
C -1.0137 -0.3862 0.1997
H -1.2379 -2.7203 -2.8920
C 0.3988 1.2962 1.4482
H 0.5039 1.9702 2.2932

Rotational constants (GHz): 1.693, 0.441, 0.402